Reaction enthalpies from bond strengths, computed (isolated molecules, 298.15 K, bond dissociation enthalpies in kcal/mol, ±0.5 kcal/mol):

CCC1C=CCCC1 + OO → OCCC1C=CCCC1 + O
Broken: C-H in CCC1C=CCCC1 101.4, O-O in OO 50.1
Formed: C-O in OCCC1C=CCCC1 94.1, H-O in O 118.6
ΔH = 151.5 - 212.7 = -61.2 kcal/mol